Calculated geometry and vibrations of CC(=O)Oc1cc(CC#N)no1, C7H6N2O3 (isolated molecules, Å, at the energy minimum):

Harmonic vibrations (cm^-1): 28, 48, 64, 88, 100, 150, 226, 289, 339, 352, 381, 419, 475, 584, 593, 653, 694, 736, 790, 809, 905, 939, 950, 968, 1012, 1024, 1058, 1072, 1164, 1229, 1231, 1326, 1337, 1413, 1466, 1479, 1482, 1486, 1540, 1644, 1848, 2305, 3069, 3070, 3125, 3147, 3190, 3323
Zero-point energy: 333 kJ/mol
Entropy at 298.15 K (vibrations below 60 cm^-1 counted as 60): 448.2 J/(mol K)
Rotational constants (GHz): 1.998, 0.500, 0.417

18
C7H6N2O3
C 2.6120 1.0152 -2.6308
C 1.3847 0.5720 -1.9053
O 0.2847 0.4429 -2.3477
O 1.7029 0.3238 -0.5842
C 0.7375 -0.0800 0.2601
C -0.6109 -0.2201 0.2231
C -0.8908 -0.6848 1.5357
C -2.2110 -1.0630 2.1298
C -3.2186 -0.0189 1.9384
N -4.0142 0.8017 1.7694
N 0.1823 -0.8041 2.2728
O 1.2412 -0.4154 1.4490
H 3.4089 0.2906 -2.4836
H 2.3841 1.1253 -3.6842
H 2.9470 1.9652 -2.2191
H -1.2819 -0.0205 -0.5871
H -2.5797 -1.9801 1.6700
H -2.0783 -1.2498 3.1937